Effects of one substituent (calculated, isolated molecules, 298.15 K, from a machine-learned potential, ±0.5 kcal/mol)

**Bond dissociation enthalpy**

substituent: molecule; product; bond dissociation enthalpy (kcal/mol)
tert-butyl: CC(C)c1cccc(S(=O)(=O)NCC(C)(C)C)c1; CC(C)c1cccc(S(=O)(=O)[N]CC(C)(C)C)c1 + [H]; 100.5
isopropyl: CC(C)CNS(=O)(=O)c1cccc(C(C)C)c1; CC(C)C[N]S(=O)(=O)c1cccc(C(C)C)c1 + [H]; 100.5
amino: CC(C)c1cccc(S(=O)(=O)NCN)c1; CC(C)c1cccc(S(=O)(=O)[N]CN)c1 + [H]; 100.7
hydroxymethyl: CC(C)c1cccc(S(=O)(=O)NCCO)c1; CC(C)c1cccc(S(=O)(=O)[N]CCO)c1 + [H]; 100.8
methyl: CCNS(=O)(=O)c1cccc(C(C)C)c1; CC[N]S(=O)(=O)c1cccc(C(C)C)c1 + [H]; 100.9
vinyl: C=CCNS(=O)(=O)c1cccc(C(C)C)c1; C=CC[N]S(=O)(=O)c1cccc(C(C)C)c1 + [H]; 101.6
cyclopropyl: CC(C)c1cccc(S(=O)(=O)NCC2CC2)c1; CC(C)c1cccc(S(=O)(=O)[N]CC2CC2)c1 + [H]; 101.7
carbamoyl: CC(C)c1cccc(S(=O)(=O)NCC(N)=O)c1; CC(C)c1cccc(S(=O)(=O)[N]CC(N)=O)c1 + [H]; 102.0
aminomethyl: CC(C)c1cccc(S(=O)(=O)NCCN)c1; CC(C)c1cccc(S(=O)(=O)[N]CCN)c1 + [H]; 102.4
ethyl: CCCNS(=O)(=O)c1cccc(C(C)C)c1; CCC[N]S(=O)(=O)c1cccc(C(C)C)c1 + [H]; 102.6
bromo: CC(C)c1cccc(S(=O)(=O)NCBr)c1; CC(C)c1cccc(S(=O)(=O)[N]CBr)c1 + [H]; 102.6
trifluoromethyl: CC(C)c1cccc(S(=O)(=O)NCC(F)(F)F)c1; CC(C)c1cccc(S(=O)(=O)[N]CC(F)(F)F)c1 + [H]; 104.3
acetyl: CC(=O)CNS(=O)(=O)c1cccc(C(C)C)c1; CC(=O)C[N]S(=O)(=O)c1cccc(C(C)C)c1 + [H]; 104.3
formyl: CC(C)c1cccc(S(=O)(=O)NCC=O)c1; CC(C)c1cccc(S(=O)(=O)[N]CC=O)c1 + [H]; 104.9
chloro: CC(C)c1cccc(S(=O)(=O)NCCl)c1; CC(C)c1cccc(S(=O)(=O)[N]CCl)c1 + [H]; 105.2
carboxy: CC(C)c1cccc(S(=O)(=O)NCC(=O)O)c1; CC(C)c1cccc(S(=O)(=O)[N]CC(=O)O)c1 + [H]; 105.6
methoxycarbonyl: COC(=O)CNS(=O)(=O)c1cccc(C(C)C)c1; COC(=O)C[N]S(=O)(=O)c1cccc(C(C)C)c1 + [H]; 106.5
acetamido: CC(=O)NCNS(=O)(=O)c1cccc(C(C)C)c1; CC(=O)NC[N]S(=O)(=O)c1cccc(C(C)C)c1 + [H]; 107.0
nitro: CC(C)c1cccc(S(=O)(=O)NC[N+](=O)[O-])c1; CC(C)c1cccc(S(=O)(=O)[N]C[N+](=O)[O-])c1 + [H]; 107.6
acetoxy: CC(=O)OCNS(=O)(=O)c1cccc(C(C)C)c1; CC(=O)OC[N]S(=O)(=O)c1cccc(C(C)C)c1 + [H]; 109.8

amino: CNS(=O)(=O)CN; CNS(=O)(=O)[CH]N + [H]; 90.4
dimethylamino: CNS(=O)(=O)CN(C)C; CNS(=O)(=O)[CH]N(C)C + [H]; 90.8
ethynyl: C#CCS(=O)(=O)NC; C#C[CH]S(=O)(=O)NC + [H]; 91.1
phenyl: CNS(=O)(=O)Cc1ccccc1; CNS(=O)(=O)[CH]c1ccccc1 + [H]; 92.4
hydroxy: CNS(=O)(=O)CO; CNS(=O)(=O)[CH]O + [H]; 93.8
acetamido: CNS(=O)(=O)CNC(C)=O; CNS(=O)(=O)[CH]NC(C)=O + [H]; 94.3
methylthio: CNS(=O)(=O)CSC; CNS(=O)(=O)[CH]SC + [H]; 94.6
cyano: CNS(=O)(=O)CC#N; CNS(=O)(=O)[CH]C#N + [H]; 95.4
methoxy: CNS(=O)(=O)COC; CNS(=O)(=O)[CH]OC + [H]; 96.1
acetyl: CNS(=O)(=O)CC(C)=O; CNS(=O)(=O)[CH]C(C)=O + [H]; 97.6
chloro: CNS(=O)(=O)CCl; CNS(=O)(=O)[CH]Cl + [H]; 97.7
carbamoyl: CNS(=O)(=O)CC(N)=O; CNS(=O)(=O)[CH]C(N)=O + [H]; 98.6
methoxycarbonyl: CNS(=O)(=O)CC(=O)OC; CNS(=O)(=O)[CH]C(=O)OC + [H]; 98.8
tert-butyl: CNS(=O)(=O)CC(C)(C)C; CNS(=O)(=O)[CH]C(C)(C)C + [H]; 99.1
acetoxy: CNS(=O)(=O)COC(C)=O; CNS(=O)(=O)[CH]OC(C)=O + [H]; 99.1
methyl: CCS(=O)(=O)NC; C[CH]S(=O)(=O)NC + [H]; 100.0
isopropyl: CNS(=O)(=O)CC(C)C; CNS(=O)(=O)[CH]C(C)C + [H]; 100.0
nitro: CNS(=O)(=O)C[N+](=O)[O-]; CNS(=O)(=O)[CH][N+](=O)[O-] + [H]; 101.2
hydroxymethyl: CNS(=O)(=O)CCO; CNS(=O)(=O)[CH]CO + [H]; 102.0
methylsulfonyl: CNS(=O)(=O)CS(C)(=O)=O; CNS(=O)(=O)[CH]S(C)(=O)=O + [H]; 102.9

**Deprotonation enthalpy**

substituent: molecule; product; deprotonation enthalpy (kcal/mol)
cyano: N#CCCCCC[N+](=O)[O-]; N#CCCCC[CH-][N+](=O)[O-]; 344.9
hydroxymethyl: O=[N+]([O-])CCCCCCO; O=[N+]([O-])[CH-]CCCCCO; 345.1
bromo: O=[N+]([O-])CCCCCBr; O=[N+]([O-])[CH-]CCCCBr; 348.0
trifluoromethyl: O=[N+]([O-])CCCCCC(F)(F)F; O=[N+]([O-])[CH-]CCCCC(F)(F)F; 348.5
methylthio: CSCCCCC[N+](=O)[O-]; CSCCCC[CH-][N+](=O)[O-]; 349.0
benzyl: O=[N+]([O-])CCCCCCc1ccccc1; O=[N+]([O-])[CH-]CCCCCc1ccccc1; 349.1
methoxycarbonyl: COC(=O)CCCCC[N+](=O)[O-]; COC(=O)CCCC[CH-][N+](=O)[O-]; 350.6
chloro: O=[N+]([O-])CCCCCCl; O=[N+]([O-])[CH-]CCCCCl; 350.8
amino: NCCCCC[N+](=O)[O-]; NCCCC[CH-][N+](=O)[O-]; 350.8
cyclopropyl: O=[N+]([O-])CCCCCC1CC1; O=[N+]([O-])[CH-]CCCCC1CC1; 351.8
mercapto: O=[N+]([O-])CCCCCS; O=[N+]([O-])[CH-]CCCCS; 352.1
acetyl: CC(=O)CCCCC[N+](=O)[O-]; CC(=O)CCCC[CH-][N+](=O)[O-]; 352.4
carboxy: O=C(O)CCCCC[N+](=O)[O-]; O=C(O)CCCC[CH-][N+](=O)[O-]; 352.7
methoxy: COCCCCC[N+](=O)[O-]; COCCCC[CH-][N+](=O)[O-]; 353.1
ethynyl: C#CCCCCC[N+](=O)[O-]; C#CCCCC[CH-][N+](=O)[O-]; 353.4
aminomethyl: NCCCCCC[N+](=O)[O-]; NCCCCC[CH-][N+](=O)[O-]; 353.5
tert-butyl: CC(C)(C)CCCCC[N+](=O)[O-]; CC(C)(C)CCCC[CH-][N+](=O)[O-]; 353.6
isopropyl: CC(C)CCCCC[N+](=O)[O-]; CC(C)CCCC[CH-][N+](=O)[O-]; 353.8
dimethylamino: CN(C)CCCCC[N+](=O)[O-]; CN(C)CCCC[CH-][N+](=O)[O-]; 355.6
H: CCCCC[N+](=O)[O-]; CCCC[CH-][N+](=O)[O-]; 355.8